Geometry, calculated (isolated molecules, Å, at the energy minimum):

**CP(C)[C@@]1(NC(=O)[C@@]23CCC[C@H]2NCS3)CCC[C@H](O)CNC1, C16H30N3O2PS**

53
C16H30N3O2PS
C 0.2896 -3.7321 1.4145
P 0.8083 -2.6879 -0.0077
C -0.6478 -2.9672 -1.0866
C 0.5465 -0.9324 0.6504
N 0.6095 -0.0439 -0.5161
C -0.4057 0.3652 -1.3107
O -1.5500 -0.0629 -1.2244
C -0.0075 1.4641 -2.3081
C 1.1951 1.0679 -3.1608
C 0.5685 0.0159 -4.1215
C -0.9552 0.3340 -4.2097
C -1.0523 1.6331 -3.4286
N -2.2770 2.1405 -2.8595
C -1.8796 3.3101 -2.1204
S -0.1208 3.0436 -1.4326
C -0.7211 -0.7607 1.4822
C -1.1043 0.6603 1.8975
C -0.1573 1.4168 2.8314
C 0.3507 0.6223 4.0310
O 0.4365 1.5538 5.1104
C 1.7328 -0.0035 3.8448
N 1.8013 -1.0533 2.8359
C 1.8216 -0.5794 1.4606
H 0.4058 -4.7751 1.1195
H -0.7494 -3.5617 1.6961
H 0.9258 -3.5405 2.2758
H -0.6397 -4.0253 -1.3524
H -0.5637 -2.3871 -2.0026
H -1.5944 -2.7256 -0.6063
H 1.4965 0.4038 -0.6767
H 2.0464 0.6636 -2.6164
H 1.5387 1.9467 -3.7062
H 1.0500 0.0492 -5.0965
H 0.7237 -0.9862 -3.7221
H -1.5484 -0.4454 -3.7363
H -1.2954 0.4509 -5.2358
H -0.6499 2.4311 -4.0629
H -2.6228 1.4353 -2.2170
H -1.8044 4.1753 -2.7734
H -2.5535 3.5155 -1.2949
H -1.5628 -1.1759 0.9321
H -0.5777 -1.3725 2.3724
H -2.0708 0.5770 2.4016
H -1.2768 1.2709 1.0100
H -0.7018 2.2687 3.2390
H 0.6853 1.8415 2.2840
H -0.3691 -0.1656 4.2794
H 0.7318 1.0845 5.8936
H 2.4320 0.8204 3.6424
H 2.0251 -0.4543 4.7963
H 2.6128 -1.6237 3.0126
H 1.9458 0.5078 1.4390
H 2.6790 -1.0073 0.9333

Rotational constants (GHz): 0.331, 0.169, 0.130

**CP(C)[C@@]1(NC(=O)[C@]23CCC[C@@H]2NCS3)CCC[C@@H](O)CNC1, C16H30N3O2PS**

53
C16H30N3O2PS
C -0.1091 3.3861 0.5231
P -0.3366 2.5892 -1.1195
C 1.3984 2.6897 -1.7314
C -0.4581 0.7838 -0.6082
N 0.7903 0.3641 0.0448
C 0.9824 -0.8204 0.6766
O 0.2181 -1.7732 0.5788
C 2.2468 -0.8536 1.5483
C 3.5022 -0.5333 0.7418
C 3.6810 -1.8384 -0.0859
C 3.0069 -2.9868 0.7255
C 2.6046 -2.2786 2.0082
N 1.5724 -2.7543 2.8982
C 1.4502 -1.7288 3.9006
S 1.8359 -0.0350 3.1089
C -1.6224 0.6079 0.3929
C -2.9593 1.3214 0.1136
C -4.1123 0.4182 -0.3222
C -4.1658 0.0419 -1.7985
O -4.3585 1.1876 -2.6100
C -2.9538 -0.7336 -2.3165
N -1.8373 0.1686 -2.6057
C -0.6002 -0.0695 -1.8803
H 0.2102 4.4144 0.3537
H 0.6293 2.8965 1.1619
H -1.0599 3.4153 1.0528
H 1.5759 3.7263 -2.0177
H 2.1620 2.4081 -1.0045
H 1.5216 2.0775 -2.6236
H 1.4212 1.0956 0.3237
H 3.4317 0.3462 0.1041
H 4.3329 -0.3839 1.4314
H 4.7336 -2.0341 -0.2789
H 3.1913 -1.7283 -1.0530
H 2.1328 -3.3717 0.2067
H 3.6878 -3.8125 0.9176
H 3.5076 -2.1546 2.6165
H 0.7142 -2.8101 2.3600
H 0.4545 -1.6993 4.3309
H 2.1972 -1.8549 4.6793
H -1.2347 0.9571 1.3518
H -1.7890 -0.4625 0.5192
H -3.2665 1.8078 1.0409
H -2.8387 2.1263 -0.6136
H -5.0517 0.9301 -0.1072
H -4.1052 -0.4981 0.2767
H -5.0499 -0.5823 -1.9430
H -3.4738 1.5589 -2.7264
H -3.2507 -1.2461 -3.2329
H -2.6512 -1.4960 -1.5943
H -1.6508 0.1736 -3.5943
H 0.2405 0.1653 -2.5359
H -0.4978 -1.1175 -1.5851

Rotational constants (GHz): 0.374, 0.142, 0.134

**Cc1ccc([C@@H]2C[C@H]2Cl)cc1, C10H11Cl**

22
C10H11Cl
C 3.0431 1.7839 -1.0593
C 1.7580 1.0886 -0.7087
C 1.5228 -0.2276 -1.1046
C 0.3258 -0.8645 -0.7993
C -0.6703 -0.2016 -0.0845
C -1.9625 -0.8754 0.2307
C -2.4720 -0.9218 1.6522
C -1.9549 -2.1597 0.9938
Cl -3.0890 -3.4223 0.5511
C -0.4367 1.1118 0.3174
C 0.7600 1.7474 0.0077
H 3.3097 2.5184 -0.3014
H 3.8619 1.0724 -1.1492
H 2.9534 2.3082 -2.0114
H 2.2885 -0.7631 -1.6513
H 0.1651 -1.8889 -1.1097
H -2.7310 -0.8079 -0.5290
H -1.8546 -0.4822 2.4221
H -3.5375 -0.8549 1.8065
H -1.0069 -2.5637 1.3114
H -1.1964 1.6360 0.8827
H 0.9236 2.7670 0.3328

Rotational constants (GHz): 3.110, 0.412, 0.374

**C=Cc1ccc2cccnc2c1, C11H9N**

21
C11H9N
C 0.3843 -1.7748 3.5584
C 0.7327 -1.7880 2.2679
C 0.2942 -0.8417 1.2371
C -0.5936 0.2323 1.5247
C -0.9852 1.1018 0.5466
C -0.5139 0.9565 -0.7832
C -0.8810 1.8255 -1.8322
C -0.3713 1.6062 -3.0842
C 0.5039 0.5148 -3.2796
N 0.8714 -0.3195 -2.3330
C 0.3698 -0.1076 -1.0830
C 0.7564 -0.9940 -0.0507
H 0.7676 -2.5213 4.2375
H -0.2828 -1.0324 3.9722
H 1.4068 -2.5622 1.9205
H -0.9644 0.3634 2.5310
H -1.6619 1.9150 0.7751
H -1.5551 2.6488 -1.6352
H -0.6238 2.2461 -3.9168
H 0.9142 0.3297 -4.2649
H 1.4316 -1.7989 -0.3083

Rotational constants (GHz): 2.825, 0.601, 0.495